Calculated tautomers (isolated molecules, 298.15 K, from a machine-learned potential, ±0.016 eV):

tautomer A: tautomer B | ΔH (A to B) (eV) | ΔG (A to B) (eV) | B at equilibrium (%)
N#CC=CC(N)=O: N#CC=CC(=N)O | 0.479 | 0.511 | <1
N#CC=CN: N#CCC=N | 0.279 | 0.280 | <1
N#CC=C[N+](=O)[O-]: N#CC=C=[N+]([O-])O | 1.655 | 1.629 | <1
N#Cc1ccc(C=CN)cc1: N#Cc1ccc(CC=N)cc1 | 0.103 | 0.097 | 2
NC(=O)C=CC1CC1: N=C(O)C=CC1CC1 | 0.481 | 0.530 | <1
NC(=O)C=CCC(=O)O: N=C(O)C=CC=C(O)O | 1.325 | 1.281 | <1
NC(=O)C=CCC(=O)O: N=C(O)CC=CC(=O)O | 0.537 | 0.494 | <1
NC(=O)C=CCC(=O)O: N=C(O)C=CCC(=O)O | 0.542 | 0.499 | <1
NC(=O)C=CCC(=O)O: NC(=O)CC=CC(=O)O | -0.022 | -0.035 | 80
NC(=O)C=CCCl: N=C(O)C=CCCl | 0.483 | 0.528 | <1
NC(=O)C=CCF: N=C(O)C=CCF | 0.482 | 0.525 | <1
NC(=O)C=C[N+](=O)[O-]: N=C(O)C=C[N+](=O)[O-] | 0.464 | 0.493 | <1
NC(=O)C=C[N+](=O)[O-]: NC(=O)C=C=[N+]([O-])O | 1.640 | 1.615 | <1
NC(=O)C=C[N+](=O)[O-]: N=C(O)C=C=[N+]([O-])O | 2.112 | 2.113 | <1
NC=CC(=O)O: N=CCC(=O)O | 0.368 | 0.366 | <1
NC=CC(=O)O: N=CC=C(O)O | 0.642 | 0.681 | <1
NC=CC(F)(F)F: N=CCC(F)(F)F | 0.054 | 0.048 | 13